# Conformers (computed, isolated molecules, atoms numbered as in the SMILES, hydrogens last, from a machine-learned potential, ±0.004 eV)

## C=C(/C=C\C(=O)OC)C(=O)O

conformer  shape                                                                                         ΔE (eV)
1          C1-C2-C3-C4 142°; C3-C4-C5-O6 -18°; C4-C5-O7-C8 180°; C1-C2-C9-O10 151°; C2-C9-O11-H19 178°   0.000
2          C1-C2-C3-C4 29°; C3-C4-C5-O6 -10°; C4-C5-O7-C8 -180°; C1-C2-C9-O10 173°; C2-C9-O11-H19 180°   0.001
3          C1-C2-C3-C4 145°; C3-C4-C5-O6 156°; C4-C5-O7-C8 177°; C1-C2-C9-O10 -26°; C2-C9-O11-H19 -177°  0.026
4          C1-C2-C3-C4 -42°; C3-C4-C5-O6 12°; C4-C5-O7-C8 180°; C1-C2-C9-O10 4°; C2-C9-O11-H19 180°      0.034
5          C1-C2-C3-C4 42°; C3-C4-C5-O6 -134°; C4-C5-O7-C8 -179°; C1-C2-C9-O10 172°; C2-C9-O11-H19 180°  0.064

19
C=C(/C=C\C(=O)OC)C(=O)O conformer 1, 0.000 eV
C 2.800 -0.907 0.877
C 1.797 -0.228 0.307
C 1.325 -0.558 -1.046
C 0.058 -0.549 -1.477
C -1.102 -0.289 -0.600
O -1.104 -0.363 0.605
O -2.189 0.010 -1.327
C -3.362 0.271 -0.549
C 1.229 0.972 0.986
O 0.729 1.905 0.411
O 1.397 0.946 2.320
H 3.148 -0.659 1.868
H 3.273 -1.728 0.358
H 2.094 -0.839 -1.755
H -0.164 -0.768 -2.511
H -4.137 0.516 -1.266
H -3.634 -0.609 0.028
H -3.186 1.102 0.128
H 1.029 1.778 2.644

19
C=C(/C=C\C(=O)OC)C(=O)O conformer 2, 0.001 eV
C -1.108 1.397 1.050
C -1.612 0.612 0.085
C -0.891 0.024 -1.049
C 0.387 -0.363 -1.209
C 1.489 -0.358 -0.229
O 1.508 0.143 0.870
O 2.539 -1.029 -0.739
C 3.672 -1.100 0.131
C -3.080 0.351 0.042
O -3.639 -0.244 -0.846
O -3.749 0.847 1.101
H -1.765 1.808 1.800
H -0.057 1.623 1.092
H -1.536 -0.161 -1.898
H 0.657 -0.793 -2.163
H 4.425 -1.652 -0.418
H 4.025 -0.102 0.374
H 3.409 -1.617 1.051
H -4.674 0.615 0.954

19
C=C(/C=C\C(=O)OC)C(=O)O conformer 3, 0.026 eV
C 1.977 1.671 1.054
C 1.116 0.656 0.911
C -0.109 0.579 1.720
C -1.313 0.112 1.361
C -1.695 -0.414 0.033
O -2.600 -1.189 -0.145
O -0.942 0.094 -0.957
C -1.223 -0.441 -2.255
C 1.509 -0.427 -0.039
O 2.244 -0.286 -0.981
O 1.005 -1.626 0.316
H 2.871 1.715 0.450
H 1.786 2.466 1.760
H -0.014 0.965 2.728
H -2.112 0.080 2.087
H -0.490 0.006 -2.916
H -2.233 -0.178 -2.558
H -1.126 -1.524 -2.244
H 1.350 -2.259 -0.327

19
C=C(/C=C\C(=O)OC)C(=O)O conformer 4, 0.034 eV
C -0.643 -1.519 -1.456
C 0.524 -1.473 -0.802
C 0.714 -1.036 0.587
C 0.171 -0.006 1.257
C -0.734 1.038 0.735
O -1.312 1.057 -0.324
O -0.836 2.030 1.640
C -1.684 3.108 1.237
C 1.715 -2.002 -1.530
O 1.719 -2.394 -2.668
O 2.830 -2.000 -0.766
H -1.557 -1.179 -1.000
H -0.665 -1.908 -2.464
H 1.429 -1.627 1.144
H 0.466 0.140 2.286
H -1.677 3.809 2.064
H -1.300 3.575 0.334
H -2.691 2.746 1.047
H 3.531 -2.359 -1.324

## COc1ccc(C[C@@](N)(C#N)OC)cc1

conformer  shape                                                                                       ΔE (eV)
1          C1-O2-C3-C4 180°; C5-C6-C7-C8 82°; C6-C7-C8-N9 56°; C7-C8-N9-H23 176°; C7-C8-O12-C13 -180°  0.000
2          C1-O2-C3-C4 0°; C5-C6-C7-C8 84°; C6-C7-C8-N9 57°; C7-C8-N9-H23 176°; C7-C8-O12-C13 -179°    0.004
3          C1-O2-C3-C4 -180°; C5-C6-C7-C8 96°; C6-C7-C8-N9 -57°; C7-C8-N9-H23 43°; C7-C8-O12-C13 176°  0.034
4          C1-O2-C3-C4 0°; C5-C6-C7-C8 77°; C6-C7-C8-N9 52°; C7-C8-N9-H23 -38°; C7-C8-O12-C13 -178°    0.049
5          C1-O2-C3-C4 0°; C5-C6-C7-C8 97°; C6-C7-C8-N9 -53°; C7-C8-N9-H23 -48°; C7-C8-O12-C13 -174°   0.053